**Conformers (computed, gas phase, atoms numbered as in the SMILES, hydrogens last, from a machine-learned potential, ±0.1 kcal/mol)**

**CO[C@@H]1C[C@H](C#N)CCC1=O**

| conformer | shape | relative energy (kcal/mol) |
| --- | --- | --- |
| 1 | C1-O2-C3-C4 -165° | 0.00 |
| 2 | C1-O2-C3-C4 -174° | 0.46 |
| 3 | C1-O2-C3-C4 57° | 2.03 |
| 4 | C1-O2-C3-C4 -167° | 3.69 |

**N#C[C@@H](Cc1ccc(F)cc1)c1ccco1**

| conformer | shape | relative energy (kcal/mol) |
| --- | --- | --- |
| 1 | C2-C3-C4-C5 64°; C3-C4-C5-C6 87°; C2-C3-C12-C13 -11° | 0.00 |
| 2 | C2-C3-C4-C5 -67°; C3-C4-C5-C6 89°; C2-C3-C12-C13 -7° | 0.77 |
| 3 | C2-C3-C4-C5 -174°; C3-C4-C5-C6 90°; C2-C3-C12-C13 118° | 0.92 |